**Conformers, calculated (isolated molecules, atoms numbered as in the SMILES, hydrogens last, machine-learned potential, ±0.4 kJ/mol)**

C=C[C@H](OC(=O)CC(F)(F)F)S(C)(=O)=O:

conformer	shape	energy above the lowest (kJ/mol)
1	C1-C2-C3-O4 -2°; C2-C3-O4-C5 131°; C3-O4-C5-O6 -8°; O4-C5-C7-C8 32°; C5-C7-C8-F9 50°	0.00
2	C1-C2-C3-O4 0°; C2-C3-O4-C5 136°; C3-O4-C5-O6 -8°; O4-C5-C7-C8 -62°; C5-C7-C8-F9 -172°	3.52
3	C1-C2-C3-O4 3°; C2-C3-O4-C5 137°; C3-O4-C5-O6 2°; O4-C5-C7-C8 -110°; C5-C7-C8-F9 55°	7.57
4	C1-C2-C3-O4 5°; C2-C3-O4-C5 141°; C3-O4-C5-O6 3°; O4-C5-C7-C8 -156°; C5-C7-C8-F9 175°	7.96
5	C1-C2-C3-O4 -1°; C2-C3-O4-C5 139°; C3-O4-C5-O6 5°; O4-C5-C7-C8 87°; C5-C7-C8-F9 179°	8.48

C=C[C@H](OC(=O)CC(F)(F)F)c1ccc(N)cc1:

conformer	shape	energy above the lowest (kJ/mol)
1	C1-C2-C3-O4 2°; C2-C3-O4-C5 155°; C3-O4-C5-O6 -4°; O4-C5-C7-C8 174°; C5-C7-C8-F9 -178°	0.00
2	C1-C2-C3-O4 1°; C2-C3-O4-C5 156°; C3-O4-C5-O6 -6°; O4-C5-C7-C8 -90°; C5-C7-C8-F9 61°	0.23
3	C1-C2-C3-O4 0°; C2-C3-O4-C5 151°; C3-O4-C5-O6 -4°; O4-C5-C7-C8 165°; C5-C7-C8-F9 64°	0.40
4	C1-C2-C3-O4 136°; C2-C3-O4-C5 153°; C3-O4-C5-O6 -2°; O4-C5-C7-C8 73°; C5-C7-C8-F9 54°	2.16
5	C1-C2-C3-O4 -121°; C2-C3-O4-C5 156°; C3-O4-C5-O6 -4°; O4-C5-C7-C8 176°; C5-C7-C8-F9 -179°	3.37

C=C[C@H](OC(=O)CC(F)F)OC(F)(F)F:

conformer	shape	energy above the lowest (kJ/mol)
1	C1-C2-C3-O4 -117°; C2-C3-O4-C5 124°; C3-O4-C5-O6 -5°; O4-C5-C7-C8 156°; C5-C7-C8-F9 -71°	0.00
2	C1-C2-C3-O4 -118°; C2-C3-O4-C5 123°; C3-O4-C5-O6 -3°; O4-C5-C7-C8 -150°; C5-C7-C8-F9 70°	1.69
3	C1-C2-C3-O4 -115°; C2-C3-O4-C5 117°; C3-O4-C5-O6 -2°; O4-C5-C7-C8 44°; C5-C7-C8-F9 178°	2.44
4	C1-C2-C3-O4 -109°; C2-C3-O4-C5 94°; C3-O4-C5-O6 -3°; O4-C5-C7-C8 -56°; C5-C7-C8-F9 -62°	2.76
5	C1-C2-C3-O4 -124°; C2-C3-O4-C5 157°; C3-O4-C5-O6 -3°; O4-C5-C7-C8 -154°; C5-C7-C8-F9 -173°	5.86

C=C[C@H](OC(=O)CC(N)=O)C(=C)C:

conformer	shape	energy above the lowest (kJ/mol)
1	C1-C2-C3-O4 -118°; C2-C3-O4-C5 87°; C3-O4-C5-O6 5°; O4-C5-C7-C8 -144°; C5-C7-C8-N9 -34°; hydrogen bond N9-H···O6 2.00 Å	0.00
2	C1-C2-C3-O4 -118°; C2-C3-O4-C5 87°; C3-O4-C5-O6 4°; O4-C5-C7-C8 -146°; C5-C7-C8-N9 -32°; hydrogen bond N9-H···O6 2.00 Å	0.80
3	C1-C2-C3-O4 -118°; C2-C3-O4-C5 85°; C3-O4-C5-O6 3°; O4-C5-C7-C8 -154°; C5-C7-C8-N9 -27°; hydrogen bond N9-H···O6 1.97 Å	0.94
4	C1-C2-C3-O4 -128°; C2-C3-O4-C5 148°; C3-O4-C5-O6 -1°; O4-C5-C7-C8 -148°; C5-C7-C8-N9 -30°; hydrogen bond N9-H···O6 1.99 Å	1.10
5	C1-C2-C3-O4 -129°; C2-C3-O4-C5 150°; C3-O4-C5-O6 -4°; O4-C5-C7-C8 152°; C5-C7-C8-N9 27°; hydrogen bond N9-H···O6 1.98 Å	1.23

C=C[C@H](OC(=O)CC(N)=O)Oc1ccccc1:

conformer	shape	energy above the lowest (kJ/mol)
1	C1-C2-C3-O4 -111°; C2-C3-O4-C5 102°; C3-O4-C5-O6 1°; O4-C5-C7-C8 -168°; C5-C7-C8-N9 -9°; hydrogen bond N9-H···O6 1.96 Å	0.00
2	C1-C2-C3-O4 -130°; C2-C3-O4-C5 163°; C3-O4-C5-O6 -8°; O4-C5-C7-C8 159°; C5-C7-C8-N9 23°; hydrogen bond N9-H···O6 1.98 Å	5.97
3	C1-C2-C3-O4 -129°; C2-C3-O4-C5 161°; C3-O4-C5-O6 -5°; O4-C5-C7-C8 -176°; C5-C7-C8-N9 -7°; hydrogen bond N9-H···O6 1.96 Å	6.85
4	C1-C2-C3-O4 -118°; C2-C3-O4-C5 163°; C3-O4-C5-O6 -3°; O4-C5-C7-C8 -161°; C5-C7-C8-N9 -21°; hydrogen bond N9-H···O6 1.97 Å	7.07
5	C1-C2-C3-O4 121°; C2-C3-O4-C5 81°; C3-O4-C5-O6 -6°; O4-C5-C7-C8 -71°; C5-C7-C8-N9 150°	8.66

C=C[C@H](OC(=O)CC(N)=O)c1ccccc1:

conformer	shape	energy above the lowest (kJ/mol)
1	C1-C2-C3-O4 0°; C2-C3-O4-C5 155°; C3-O4-C5-O6 -4°; O4-C5-C7-C8 141°; C5-C7-C8-N9 37°; hydrogen bond N9-H···O6 2.02 Å	0.00
2	C1-C2-C3-O4 -123°; C2-C3-O4-C5 162°; C3-O4-C5-O6 -2°; O4-C5-C7-C8 -132°; C5-C7-C8-N9 -40°; hydrogen bond N9-H···O6 2.04 Å	1.67
3	C1-C2-C3-O4 -121°; C2-C3-O4-C5 161°; C3-O4-C5-O6 -2°; O4-C5-C7-C8 -139°; C5-C7-C8-N9 -36°; hydrogen bond N9-H···O6 2.02 Å	1.68
4	C1-C2-C3-O4 -115°; C2-C3-O4-C5 86°; C3-O4-C5-O6 4°; O4-C5-C7-C8 -149°; C5-C7-C8-N9 -27°; hydrogen bond N9-H···O6 1.99 Å	2.69